Conformers (calculated, gas phase, atoms numbered as in the SMILES, hydrogens last, machine-learned potential, ±0.4 kJ/mol):

**OCC[C@@H](Cl)CCC(F)(F)F**

| conformer | shape | ΔE (kJ/mol) |
| --- | --- | --- |
| 1 | H12-O1-C2-C3 73°; O1-C2-C3-C4 60°; C2-C3-C4-Cl5 67°; C3-C4-C6-C7 177°; C4-C6-C7-C8 -175° | 0.00 |
| 2 | H12-O1-C2-C3 -71°; O1-C2-C3-C4 -54°; C2-C3-C4-Cl5 174°; C3-C4-C6-C7 178°; C4-C6-C7-C8 -176° | 2.81 |

**OCC[C@@H](Cl)CCC(F)F**

| conformer | shape | ΔE (kJ/mol) |
| --- | --- | --- |
| 1 | H11-O1-C2-C3 -174°; O1-C2-C3-C4 60°; C2-C3-C4-Cl5 64°; C3-C4-C6-C7 -177°; C4-C6-C7-C8 -55° | 0.00 |
| 2 | H11-O1-C2-C3 -174°; O1-C2-C3-C4 61°; C2-C3-C4-Cl5 65°; C3-C4-C6-C7 177°; C4-C6-C7-C8 -174° | 0.52 |
| 3 | H11-O1-C2-C3 -178°; O1-C2-C3-C4 -54°; C2-C3-C4-Cl5 177°; C3-C4-C6-C7 179°; C4-C6-C7-C8 -175° | 3.18 |
| 4 | H11-O1-C2-C3 -174°; O1-C2-C3-C4 62°; C2-C3-C4-Cl5 68°; C3-C4-C6-C7 -57°; C4-C6-C7-C8 179° | 3.32 |
| 5 | H11-O1-C2-C3 -173°; O1-C2-C3-C4 63°; C2-C3-C4-Cl5 65°; C3-C4-C6-C7 68°; C4-C6-C7-C8 175° | 4.77 |

**OCC[C@@H](Cl)Cc1ccccc1**

| conformer | shape | ΔE (kJ/mol) |
| --- | --- | --- |
| 1 | H13-O1-C2-C3 -172°; O1-C2-C3-C4 60°; C2-C3-C4-Cl5 64°; C3-C4-C6-C7 64°; C4-C6-C7-C8 69° | 0.00 |
| 2 | H13-O1-C2-C3 -172°; O1-C2-C3-C4 61°; C2-C3-C4-Cl5 64°; C3-C4-C6-C7 173°; C4-C6-C7-C8 103° | 1.09 |
| 3 | H13-O1-C2-C3 67°; O1-C2-C3-C4 60°; C2-C3-C4-Cl5 68°; C3-C4-C6-C7 66°; C4-C6-C7-C8 -109° | 1.13 |
| 4 | H13-O1-C2-C3 57°; O1-C2-C3-C4 -85°; C2-C3-C4-Cl5 61°; C3-C4-C6-C7 66°; C4-C6-C7-C8 74° | 2.22 |
| 5 | H13-O1-C2-C3 175°; O1-C2-C3-C4 -70°; C2-C3-C4-Cl5 -56°; C3-C4-C6-C7 66°; C4-C6-C7-C8 80° | 3.54 |

**OCC[C@@H](Cl)Oc1ccccc1**

| conformer | shape | ΔE (kJ/mol) |
| --- | --- | --- |
| 1 | H13-O1-C2-C3 173°; O1-C2-C3-C4 -61°; C2-C3-C4-Cl5 176°; C3-C4-O6-C7 161°; C4-O6-C7-C8 10° | 0.00 |
| 2 | H13-O1-C2-C3 -174°; O1-C2-C3-C4 60°; C2-C3-C4-Cl5 65°; C3-C4-O6-C7 162°; C4-O6-C7-C8 -172° | 0.41 |
| 3 | H13-O1-C2-C3 -50°; O1-C2-C3-C4 78°; C2-C3-C4-Cl5 179°; C3-C4-O6-C7 162°; C4-O6-C7-C8 -172° | 1.03 |
| 4 | H13-O1-C2-C3 -70°; O1-C2-C3-C4 -61°; C2-C3-C4-Cl5 172°; C3-C4-O6-C7 161°; C4-O6-C7-C8 10° | 2.63 |
| 5 | H13-O1-C2-C3 -62°; O1-C2-C3-C4 86°; C2-C3-C4-Cl5 -61°; C3-C4-O6-C7 161°; C4-O6-C7-C8 10° | 5.08 |

**OCC[C@@H](Cl)c1ccc(Cl)cc1**

| conformer | shape | ΔE (kJ/mol) |
| --- | --- | --- |
| 1 | H13-O1-C2-C3 180°; O1-C2-C3-C4 -58°; C2-C3-C4-Cl5 178°; C3-C4-C6-C7 -68° | 0.00 |
| 2 | H13-O1-C2-C3 -171°; O1-C2-C3-C4 61°; C2-C3-C4-Cl5 63°; C3-C4-C6-C7 112° | 0.38 |
| 3 | H13-O1-C2-C3 -71°; O1-C2-C3-C4 -57°; C2-C3-C4-Cl5 175°; C3-C4-C6-C7 106° | 1.78 |
| 4 | H13-O1-C2-C3 70°; O1-C2-C3-C4 60°; C2-C3-C4-Cl5 68°; C3-C4-C6-C7 122° | 3.90 |
| 5 | H13-O1-C2-C3 -64°; O1-C2-C3-C4 80°; C2-C3-C4-Cl5 176°; C3-C4-C6-C7 113° | 5.63 |